## Conformers, computed (gas phase, atoms numbered as in the SMILES, hydrogens last, ±0.1 kcal/mol)

### CC(C)/C=C(\O)Cc1cccs1

| conformer | shape | relative energy (kcal/mol) |
| --- | --- | --- |
| 1 | C1-C2-C4-C5 -123°; C4-C5-O6-H21 -160°; C4-C5-C7-C8 128°; C5-C7-C8-C9 108° | 0.00 |
| 2 | C1-C2-C4-C5 -111°; C4-C5-O6-H21 -1°; C4-C5-C7-C8 -4°; C5-C7-C8-C9 94° | 0.51 |
| 3 | C1-C2-C4-C5 100°; C4-C5-O6-H21 -2°; C4-C5-C7-C8 112°; C5-C7-C8-C9 125° | 0.76 |
| 4 | C1-C2-C4-C5 -142°; C4-C5-O6-H21 -3°; C4-C5-C7-C8 111°; C5-C7-C8-C9 127° | 0.77 |
| 5 | C1-C2-C4-C5 122°; C4-C5-O6-H21 160°; C4-C5-C7-C8 -126°; C5-C7-C8-C9 75° | 0.84 |

### CCC[C@@H](CO)[Si](C)(C)C

| conformer | shape | relative energy (kcal/mol) |
| --- | --- | --- |
| 1 | C1-C2-C3-C4 177°; C2-C3-C4-C5 65°; C3-C4-C5-O6 68°; C4-C5-O6-H21 -176°; C3-C4-Si7-C8 -165° | 0.00 |
| 2 | C1-C2-C3-C4 -176°; C2-C3-C4-C5 172°; C3-C4-C5-O6 69°; C4-C5-O6-H21 -176°; C3-C4-Si7-C8 -157° | 0.21 |
| 3 | C1-C2-C3-C4 -60°; C2-C3-C4-C5 173°; C3-C4-C5-O6 71°; C4-C5-O6-H21 -68°; C3-C4-Si7-C8 85° | 0.52 |
| 4 | C1-C2-C3-C4 178°; C2-C3-C4-C5 144°; C3-C4-C5-O6 -66°; C4-C5-O6-H21 176°; C3-C4-Si7-C8 -74° | 1.29 |
| 5 | C1-C2-C3-C4 61°; C2-C3-C4-C5 61°; C3-C4-C5-O6 -77°; C4-C5-O6-H21 -178°; C3-C4-Si7-C8 54° | 1.75 |

### Cc1cc(O)on1

| conformer | shape | relative energy (kcal/mol) |
| --- | --- | --- |
| 1 | C3-C4-O5-H12 180° | 0.00 |
| 2 | C3-C4-O5-H12 -1° | 1.62 |

### C[Si](C)(C)Cc1n[nH]c2c1N(B(O)O)[C@@H](S)C2

| conformer | shape | relative energy (kcal/mol) |
| --- | --- | --- |
| 1 | C1-Si2-C5-C6 54°; Si2-C5-C6-N7 93°; C10-N11-B12-O13 165°; N11-B12-O13-H30 -22°; N11-B12-O14-H31 177° | 0.00 |
| 2 | C1-Si2-C5-C6 61°; Si2-C5-C6-N7 95°; C10-N11-B12-O13 -4°; N11-B12-O13-H30 178°; N11-B12-O14-H31 176° | 1.66 |
| 3 | C1-Si2-C5-C6 64°; Si2-C5-C6-N7 97°; C10-N11-B12-O13 160°; N11-B12-O13-H30 -21°; N11-B12-O14-H31 -12° | 2.71 |

### Cc1cccc(/C=C\CC(C)C)c1

| conformer | shape | relative energy (kcal/mol) |
| --- | --- | --- |
| 1 | C5-C6-C7-C8 140°; C7-C8-C9-C10 -134°; C8-C9-C10-C11 64° | 0.00 |
| 2 | C5-C6-C7-C8 41°; C7-C8-C9-C10 134°; C8-C9-C10-C11 174° | 0.01 |
| 3 | C5-C6-C7-C8 134°; C7-C8-C9-C10 -121°; C8-C9-C10-C11 67° | 0.15 |
| 4 | C5-C6-C7-C8 -40°; C7-C8-C9-C10 107°; C8-C9-C10-C11 -176° | 0.27 |
| 5 | C5-C6-C7-C8 -46°; C7-C8-C9-C10 125°; C8-C9-C10-C11 -67° | 0.49 |

### FN1CC[C@@H](c2ccccc2)C1

| conformer | shape | relative energy (kcal/mol) |
| --- | --- | --- |
| 1 | C4-C5-C6-C7 53° | 0.00 |
| 2 | C4-C5-C6-C7 138° | 1.39 |
| 3 | C4-C5-C6-C7 -47° | 2.82 |
| 4 | C4-C5-C6-C7 -13° | 4.10 |